# Reaction enthalpies from bond strengths (computed, isolated molecules, 298.15 K, bond dissociation enthalpies in kJ/mol, from a machine-learned potential, ±2 kJ/mol)

FC(F)(F)C1CCON1 + hydrogen, [H][H] → FC(F)C1CCON1 + hydrogen fluoride, F; broken C-F in FC(F)(F)C1CCON1 533.8, H-H in hydrogen, [H][H] 435.4; formed C-H in FC(F)C1CCON1 428.8, F-H in hydrogen fluoride, F 570.3; ΔH 969.2 - 999.1 = -29.9 kJ/mol